Computed conformers of N#CCCSSCCCl (isolated molecules, atoms numbered as in the SMILES, hydrogens last, machine-learned potential, ±0.4 kJ/mol):

conformer: shape | energy above the lowest (kJ/mol)
- 1: C2-C3-C4-S5 179°; C3-C4-S5-S6 59°; C4-S5-S6-C7 93°; S5-S6-C7-C8 -57°; S6-C7-C8-Cl9 -60° | 0.00
- 2: C2-C3-C4-S5 -63°; C3-C4-S5-S6 -67°; C4-S5-S6-C7 114°; S5-S6-C7-C8 -70°; S6-C7-C8-Cl9 -64° | 1.94
- 3: C2-C3-C4-S5 55°; C3-C4-S5-S6 56°; C4-S5-S6-C7 -93°; S5-S6-C7-C8 -52°; S6-C7-C8-Cl9 -64° | 2.04
- 4: C2-C3-C4-S5 180°; C3-C4-S5-S6 -66°; C4-S5-S6-C7 -97°; S5-S6-C7-C8 67°; S6-C7-C8-Cl9 178° | 2.15
- 5: C2-C3-C4-S5 68°; C3-C4-S5-S6 -154°; C4-S5-S6-C7 96°; S5-S6-C7-C8 -59°; S6-C7-C8-Cl9 -61° | 4.08